Heats of reaction (computed, gas phase, 298.15 K, machine-learned potential, ±0.7 kcal/mol):

reaction: type, reaction enthalpy (kcal/mol)
CC + Cc1ncc(C2CC2)cn1 ⇌ CCc1ncc(C2CC2)cn1 + C: reverse of the exchange of groups with methane, -2.6
CCc1ncc(C2(Cl)CC2)cn1 + Cl ⇌ CCc1ncc(C2CC2)cn1 + ClCl: reverse of the chlorination of a saturated carbon, 27.8
ClCCc1ncc(C2CC2)cn1 + Cl ⇌ CCc1ncc(C2CC2)cn1 + ClCl: reverse of the chlorination of a saturated carbon, 28.8
CCc1ncc(C(C)C)cn1 ⇌ CCc1ncc(C2CC2)cn1 + [H][H]: reverse of the opening of the three-membered ring with hydrogen, 36.8
CCCc1cnc(CC)nc1 ⇌ CCc1ncc(C2CC2)cn1 + [H][H]: reverse of the opening of the three-membered ring with hydrogen, 36.1
CCc1ncc(C2CC2)c(Cl)n1 + Cl ⇌ CCc1ncc(C2CC2)cn1 + ClCl: reverse of the chlorination of the aromatic ring, 31.3
CCc1ncc(C2CC2)c([N+](=O)[O-])n1 + O ⇌ CCc1ncc(C2CC2)cn1 + O[N+](=O)[O-]: reverse of the nitration of the aromatic ring with nitric acid, 26.7